**Calculated geometry and vibrations (gas phase, Å, at the energy minimum)**

CP(C)COCc1ccc(F)cc1, C10H14FOP:

Vibrational wavenumbers, cm⁻¹: 19, 21, 42, 94, 142, 154, 183, 195, 215, 254, 256, 312, 329, 360, 419, 422, 442, 497, 580, 644, 682, 715, 729, 757, 775, 792, 832, 843, 844, 861, 911, 949, 952, 970, 980, 982, 1033, 1042, 1112, 1122, 1175, 1233, 1257, 1264, 1275, 1312, 1319, 1322, 1332, 1357, 1393, 1449, 1464, 1472, 1473, 1484, 1487, 1499, 1552, 1645, 1659, 2981, 3003, 3029, 3034, 3036, 3089, 3124, 3124, 3129, 3132, 3179, 3188, 3215, 3217
Zero-point energy: 137.8 kcal/mol
Entropy at 298.15 K (vibrations below 60 cm^-1 counted as 60): 492.5 J/(mol K)
Rotational constants (GHz): 1.542, 0.306, 0.283

27
CP(C)COCc1ccc(F)cc1 C10H14FOP
C -1.26 -1.96 -3.14
P -0.05 -0.60 -2.89
C 1.31 -1.53 -2.09
C -0.78 0.18 -1.39
O -1.06 -0.77 -0.37
C -1.50 -0.16 0.83
C -0.40 0.60 1.52
C -0.57 1.92 1.94
C 0.44 2.61 2.59
C 1.64 1.96 2.81
F 2.63 2.61 3.44
C 1.86 0.65 2.41
C 0.83 -0.02 1.76
H -1.42 -2.53 -2.23
H -2.20 -1.55 -3.49
H -0.88 -2.63 -3.92
H 0.95 -2.15 -1.27
H 1.79 -2.16 -2.84
H 2.06 -0.83 -1.72
H -0.08 0.94 -1.03
H -1.71 0.70 -1.68
H -2.34 0.52 0.63
H -1.85 -0.97 1.46
H -1.52 2.42 1.74
H 0.32 3.63 2.92
H 2.81 0.18 2.60
H 0.98 -1.04 1.43

CP(C)COCc1ccc([N+](=O)[O-])cc1, C10H14NO3P:

Vibrational wavenumbers, cm⁻¹: 16, 24, 38, 55, 87, 123, 142, 182, 195, 200, 251, 256, 260, 277, 334, 341, 396, 417, 455, 519, 544, 637, 654, 683, 703, 730, 755, 762, 787, 813, 843, 854, 865, 874, 911, 948, 968, 978, 989, 1001, 1033, 1050, 1118, 1130, 1134, 1193, 1230, 1259, 1280, 1313, 1321, 1328, 1342, 1356, 1385, 1393, 1448, 1464, 1472, 1473, 1484, 1487, 1495, 1534, 1586, 1651, 1656, 2985, 3007, 3031, 3034, 3038, 3085, 3124, 3125, 3128, 3133, 3184, 3199, 3234, 3235
Zero-point energy: 144.4 kcal/mol
Entropy at 298.15 K (vibrations below 60 cm^-1 counted as 60): 530.4 J/(mol K)
Rotational constants (GHz): 1.262, 0.216, 0.198

29
CP(C)COCc1ccc([N+](=O)[O-])cc1 C10H14NO3P
C -3.05 0.79 0.02
P -2.74 0.40 1.79
C -3.66 -1.18 1.93
C -1.03 -0.25 1.65
O -0.92 -1.28 0.68
C 0.42 -1.70 0.50
C 1.26 -0.68 -0.23
C 2.58 -0.44 0.15
C 3.36 0.48 -0.54
C 2.79 1.15 -1.61
N 3.60 2.13 -2.34
O 4.74 2.32 -1.96
O 3.08 2.69 -3.30
C 1.48 0.94 -2.01
C 0.72 0.02 -1.31
H -2.83 -0.06 -0.62
H -4.10 1.07 -0.10
H -2.44 1.64 -0.28
H -3.39 -1.87 1.13
H -3.45 -1.64 2.89
H -4.73 -0.97 1.88
H -0.71 -0.62 2.63
H -0.37 0.59 1.39
H 0.36 -2.62 -0.09
H 0.88 -1.94 1.46
H 3.00 -0.97 0.99
H 4.38 0.68 -0.26
H 1.08 1.49 -2.85
H -0.31 -0.16 -1.59